# Electron affinities of radicals (computed, gas phase, 298.15 K, from a machine-learned potential, ±2 kJ/mol)

radical	anion	electron affinity (kJ/mol)
COC(=O)[C]1C(=O)NC1OC	COC(=O)[C-]1C(=O)NC1OC	273
COC(=O)C1C(=O)[N]C1OC	COC(=O)C1C(=O)[N-]C1OC	325